Conformers, calculated (isolated molecules, atoms numbered as in the SMILES, hydrogens last, from a machine-learned potential, ±0.4 kJ/mol):

**OCCc1ccc(CF)cc1**

| conformer | shape | relative energy (kJ/mol) |
| --- | --- | --- |
| 1 | H12-O1-C2-C3 -59°; O1-C2-C3-C4 62°; C2-C3-C4-C5 -95°; C6-C7-C8-F9 176° | 0.0 |
| 2 | H12-O1-C2-C3 -178°; O1-C2-C3-C4 180°; C2-C3-C4-C5 -93°; C6-C7-C8-F9 62° | 3.7 |
| 3 | H12-O1-C2-C3 179°; O1-C2-C3-C4 180°; C2-C3-C4-C5 -90°; C6-C7-C8-F9 175° | 4.6 |
| 4 | H12-O1-C2-C3 173°; O1-C2-C3-C4 -68°; C2-C3-C4-C5 81°; C6-C7-C8-F9 -180° | 5.7 |
| 5 | H12-O1-C2-C3 -69°; O1-C2-C3-C4 -73°; C2-C3-C4-C5 -122°; C6-C7-C8-F9 -3° | 9.8 |

**NC(=O)n1nnc([N+](=O)[O-])c1OC/N=C/c1ccccc1**

| conformer | shape | relative energy (kJ/mol) |
| --- | --- | --- |
| 1 | H22-N1-C2-O3 3°; N1-C2-N4-N5 2°; N6-C7-N8-O9 -10°; C7-C11-O12-C13 -46°; C11-O12-C13-N14 -130° | 0.0 |
| 2 | H22-N1-C2-O3 3°; N1-C2-N4-N5 3°; N6-C7-N8-O9 10°; C7-C11-O12-C13 -82°; C11-O12-C13-N14 -50° | 4.2 |
| 3 | H22-N1-C2-O3 -2°; N1-C2-N4-N5 -2°; N6-C7-N8-O9 9°; C7-C11-O12-C13 -81°; C11-O12-C13-N14 -48° | 4.3 |
| 4 | H22-N1-C2-O3 172°; N1-C2-N4-N5 13°; N6-C7-N8-O9 -161°; C7-C11-O12-C13 95°; C11-O12-C13-N14 -52° | 6.0 |
| 5 | H22-N1-C2-O3 5°; N1-C2-N4-N5 8°; N6-C7-N8-O9 167°; C7-C11-O12-C13 105°; C11-O12-C13-N14 -25° | 6.5 |